Reaction enthalpies from bond strengths, calculated (gas phase, 298.15 K, bond dissociation enthalpies in kJ/mol, machine-learned potential, ±2 kJ/mol):

OCCCc1cccc(O)c1 + hydrogen ([H][H]) -> phenol (Oc1ccccc1) + 1-propanol (CCCO); broken C-C in OCCCc1cccc(O)c1 433.9, H-H in hydrogen ([H][H]) 435.4; formed C-H in phenol (Oc1ccccc1) 471.2, C-H in 1-propanol (CCCO) 424.7; ΔH 869.3 - 895.9 = -26.6 kJ/mol

COc1cnccc1C(F)(F)F + hydrogen chloride (Cl) -> COc1cnccc1Cl + fluoroform (FC(F)F); broken C-C in COc1cnccc1C(F)(F)F 448.6, Cl-H in hydrogen chloride (Cl) 431.1; formed C-Cl in COc1cnccc1Cl 395.5, C-H in fluoroform (FC(F)F) 446.1; ΔH 879.7 - 841.6 = 38.1 kJ/mol